## Electron affinities of radicals (computed, gas phase, 298.15 K, ±0.02 eV)

radical	anion	electron affinity (eV)
[C]#CCc1ccncc1	[C-]#CCc1ccncc1	3.151